Computed bond dissociation enthalpies of CSc1ncc(C)cn1 (gas phase, 298.15 K, ±0.5 kcal/mol):

bond	radicals formed	bond dissociation enthalpy (kcal/mol)
C-S	[CH3] (methyl radical) + Cc1cnc([S])nc1	77.0
C-S	C[S] + Cc1cn[c]nc1	86.4
C-H	[CH2]c1cnc(SC)nc1 + [H] (hydrogen atom)	89.6
C-H	[CH2]Sc1ncc(C)cn1 + [H] (hydrogen atom)	94.8
C-C	CSc1nc[c]cn1 + [CH3] (methyl radical)	105.8
C-H	CSc1n[c]c(C)cn1 + [H] (hydrogen atom)	105.8